Calculated electron affinities of radicals (gas phase, 298.15 K, ±0.02 eV)

radical: anion | electron affinity (eV)
OCc1cnccc1[S]: OCc1cnccc1[S-] | 3.249
[O]c1ccncc1Br: [O-]c1ccncc1Br | 3.299
[O]c1ccncc1Cl: [O-]c1ccncc1Cl | 3.252